Calculated reaction enthalpies from bond strengths (gas phase, 298.15 K, bond dissociation enthalpies in kJ/mol, machine-learned potential, ±2 kJ/mol):

CC(=O)Nc1cc(N)no1 + hydrogen peroxide, OO -> Nc1cc(O)on1 + CC(=O)NO: ΔH -89 kJ/mol
  broken: C-N in CC(=O)Nc1cc(N)no1 492, O-O in hydrogen peroxide, OO 210
  formed: C-O in Nc1cc(O)on1 497, N-O in CC(=O)NO 294